Bond lengths and angles, computed (gas phase, atoms numbered as in the SMILES, hydrogens last)

C[Si](C)(C)[C@@H]1C[C@@H](C[C@@H](N)S(C)(=O)=O)S[C@H]1F

bond,length (Å)
C1-Si2,1.867
Si2-C3,1.867
Si2-C4,1.869
Si2-C5,1.901
C5-C6,1.533
C6-C7,1.529
C7-C8,1.522
C8-C9,1.526
C9-N10,1.437
C9-S11,1.820
S11-C12,1.769
S11=O13,1.439
S11=O14,1.437
C7-S15,1.832
S15-C16,1.798
C16-F17,1.398
C16-C5,1.516

angle,value (degrees)
C1-Si2-C3,108.9
C1-Si2-C4,110.4
C1-Si2-C5,106.0
C3-Si2-C4,109.7
C3-Si2-C5,114.0
C4-Si2-C5,107.9
Si2-C5-C6,114.9
Si2-C5-C16,115.7
C6-C5-C16,105.0
C5-C6-C7,107.5
C6-C7-C8,113.7
C6-C7-S15,106.0
C8-C7-S15,110.4
C7-C8-C9,115.5

C[Si](C)(C)[C@@H]1C[C@@H](C[C@H](N)S(C)(=O)=O)S[C@@H]1F

bond,length (Å)
C1-Si2,1.868
Si2-C3,1.865
Si2-C4,1.867
Si2-C5,1.896
C5-C6,1.530
C6-C7,1.536
C7-C8,1.532
C8-C9,1.520
C9-N10,1.444
C9-S11,1.812
S11-C12,1.769
S11=O13,1.438
S11=O14,1.437
C7-S15,1.832
S15-C16,1.804
C16-F17,1.398
C16-C5,1.513

angle,value (degrees)
C1-Si2-C3,109.7
C1-Si2-C4,110.1
C1-Si2-C5,106.7
C3-Si2-C4,110.6
C3-Si2-C5,111.1
C4-Si2-C5,108.4
Si2-C5-C6,114.9
Si2-C5-C16,114.6
C6-C5-C16,105.8
C5-C6-C7,108.9
C6-C7-C8,116.6
C6-C7-S15,105.7
C8-C7-S15,111.1
C7-C8-C9,115.7